Proton affinities (computed, isolated molecules, 298.15 K, ±0.02 eV):

CC(C)(C)C1(Cc2cncc3ncncc23)CCCCS1

ion formed: atom | proton affinity (eV)
- CC(C)(C)C1(Cc2c[nH+]cc3ncncc23)CCCCS1: N | 9.759
- CC(C)(C)C1(Cc2cncc3nc[nH+]cc23)CCCCS1: N | 9.702
- CC(C)(C)C1(Cc2cncc3[nH+]cncc23)CCCCS1: N | 9.625
- CC(C)(C)C1(Cc2cncc3ncncc23)CCCC[SH+]1: S | 9.039

c1cc2c[nH]cc2nn1

- c1cc2c[nH]cc2n[nH+]1: N | 10.102
- c1cc2c[nH]cc2[nH+]n1: N | 9.922

COC(=O)CCCCl

- COC(=[OH+])CCCCl: O | 8.795
- C[OH+]C(=O)CCCCl: O | 7.993

CC#CC(=O)CCCl

- CC#CC(=[OH+])CCCl: O | 8.718

CC(=O)Nc1csc(C2CC2)n1

- CC(=O)Nc1csc(C2CC2)[nH+]1: N | 9.841
- CC(=[OH+])Nc1csc(C2CC2)n1: O | 9.663

C1CC2CNC2S1

- C1CC2C[NH2+]C2S1: N | 9.783
- C1CC2CNC2[SH+]1: S | 8.885

COC(=O)N1CCC(C(C)C)CC1=O

- COC(=O)N1CCC(C(C)C)CC1=[OH+]: O | 9.735
- COC(=[OH+])N1CCC(C(C)C)CC1=O: O | 9.616

CC(=O)Cc1cnco1

- CC(=O)Cc1c[nH+]co1: N | 9.398
- CC(=[OH+])Cc1cnco1: O | 8.517

COC(=O)C(C)(C)COC(C)=O

- COC(=O)C(C)(C)COC(C)=[OH+]: O | 9.279
- COC(=[OH+])C(C)(C)COC(C)=O: O | 9.275

CN(C)c1ccc(C(=O)O)[nH]1

- CN(C)c1ccc(C(O)=[OH+])[nH]1: O | 9.480
- C[NH+](C)c1ccc(C(=O)O)[nH]1: N | 9.328